A relaxed molecule: calculated positions (Å); atoms in the order of the SMILES, hydrogens last

23
C10H10ClNO
C -1.358 -1.239 3.281
C -0.865 -0.703 1.968
C -1.582 -0.908 0.791
C -1.143 -0.387 -0.421
C 0.029 0.360 -0.471
C 0.547 0.859 -1.807
O -0.537 1.007 -2.689
C 1.247 2.156 -1.636
N 1.812 3.156 -1.504
C 1.541 -0.182 -2.336
Cl 2.120 0.253 -3.963
C 0.756 0.573 0.697
C 0.311 0.044 1.902
H -1.883 -0.463 3.841
H -0.532 -1.587 3.899
H -2.049 -2.067 3.133
H -2.498 -1.483 0.820
H -1.715 -0.545 -1.323
H -0.173 1.169 -3.568
H 2.404 -0.260 -1.682
H 1.030 -1.137 -2.410
H 1.661 1.167 0.675
H 0.883 0.219 2.803

Bonds of each atom but hydrogen, with their lengths:
C1: C2 1.501, H14 1.092, H15 1.089, H16 1.089
C2: C1 1.501, C3 1.393, C13 1.395
C3: C2 1.393, C4 1.390, H17 1.082
C4: C3 1.390, C5 1.391, H18 1.080
C5: C4 1.391, C6 1.517, C12 1.392
C6: C5 1.517, O7 1.405, C8 1.484, C10 1.533
O7: C6 1.405, H19 0.965
C8: C6 1.484, N9 1.156
N9: C8 1.156
C10: C6 1.533, Cl11 1.781, H20 1.086, H21 1.086
Cl11: C10 1.781
C12: C5 1.392, C13 1.389, H22 1.083
C13: C2 1.395, C12 1.389, H23 1.081

Triple bond: C8#N9
Aromatic bonds: C2:C3, C2:C13, C3:C4, C4:C5, C5:C12, C12:C13

SMILES: Cc1ccc([C@@](O)(C#N)CCl)cc1